# Computed bond strengths (gas phase, 298.15 K, some bonds left out, machine-learned potential, ±0.5 kcal/mol)

## CP(CN)C1SCOCC1C(F)(F)F

bond: radicals formed, bond dissociation enthalpy (kcal/mol)
C-P: methyl radical ([CH3]) + NC[P]C1SCOCC1C(F)(F)F, 74.1
C-P: C[P]C1SCOCC1C(F)(F)F + [CH2]N, 63.4
C-N: [CH2]P(C)C1SCOCC1C(F)(F)F + amino radical ([NH2]), 79.8
C-P: C[P]CN + FC(F)(F)C1[CH]SCOC1, 64.4
C-C: CP(CN)C1[CH]COCS1 + F[C](F)F, 95.5
C-F: CP(CN)C1SCOCC1[C](F)F + fluorine atom ([F]), 125.4
C-H: [CH2]P(CN)C1SCOCC1C(F)(F)F + hydrogen atom ([H]), 96.9
C-H: CP([CH]N)C1SCOCC1C(F)(F)F + hydrogen atom ([H]), 85.7
N-H: CP(C[NH])C1SCOCC1C(F)(F)F + hydrogen atom ([H]), 97.5
C-H: CP(CN)[C]1SCOCC1C(F)(F)F + hydrogen atom ([H]), 87.4
C-H: CP(CN)C1S[CH]OCC1C(F)(F)F + hydrogen atom ([H]), 94.2
C-H: CP(CN)C1SCOC[C]1C(F)(F)F + hydrogen atom ([H]), 96.3

## CP(CN)c1ccoc1

C-P: methyl radical ([CH3]) + NC[P]c1ccoc1, 71.8
C-P: C[P]c1ccoc1 + [CH2]N, 62.0
C-N: [CH2]P(C)c1ccoc1 + amino radical ([NH2]), 80.1
C-P: C[P]CN + [c]1ccoc1, 95.1
C-H: [CH2]P(CN)c1ccoc1 + hydrogen atom ([H]), 98.7
C-H: CP([CH]N)c1ccoc1 + hydrogen atom ([H]), 87.7
N-H: CP(C[NH])c1ccoc1 + hydrogen atom ([H]), 97.2
C-H: CP(CN)c1[c]coc1 + hydrogen atom ([H]), 119.6
C-H: CP(CN)c1c[c]oc1 + hydrogen atom ([H]), 119.2
C-H: CP(CN)c1[c]occ1 + hydrogen atom ([H]), 120.1